Reaction enthalpies from bond strengths, computed (gas phase, 298.15 K, bond dissociation enthalpies in kJ/mol, from a machine-learned potential, ±2 kJ/mol)

COc1ccc(Br)o1 + hydrogen peroxide (OO) -> Oc1ccc(Br)o1 + methyl hydroperoxide (COO); broken C-O in COc1ccc(Br)o1 457, O-O in hydrogen peroxide (OO) 210; formed C-O in Oc1ccc(Br)o1 494, O-O in methyl hydroperoxide (COO) 184; ΔH 667 - 678 = -11 kJ/mol